**Bond dissociation enthalpies of O=C(CC1CC1)Nc1cccc([N+](=O)[O-])c1 (calculated, gas phase, 298.15 K, ±0.6 kcal/mol)**

bond: radicals formed | bond dissociation enthalpy (kcal/mol)
C-H: O=C(CC1CC1)Nc1cc[c]c([N+](=O)[O-])c1 + [H] | 116.2
C-H: O=C(CC1CC1)Nc1[c]c([N+](=O)[O-])ccc1 + [H] | 115.9
C-H: O=C(CC1CC1)Nc1[c]ccc([N+](=O)[O-])c1 + [H] | 113.7
C-H: O=C(CC1CC1)Nc1c[c]cc([N+](=O)[O-])c1 + [H] | 113.3
C-N: [NH]C(=O)CC1CC1 + O=[N+]([O-])c1c[c]ccc1 | 112.1
C-H: O=C(CC1[CH]C1)Nc1cccc([N+](=O)[O-])c1 + [H] | 109.0
C-H: O=C(C[C]1CC1)Nc1cccc([N+](=O)[O-])c1 + [H] | 106.4
N-H: O=C(CC1CC1)[N]c1cccc([N+](=O)[O-])c1 + [H] | 99.7
C-C: [CH2]C(=O)Nc1cccc([N+](=O)[O-])c1 + [CH]1CC1 | 95.8
C-H: O=C([CH]C1CC1)Nc1cccc([N+](=O)[O-])c1 + [H] | 91.1
C-C: O=[C]Nc1cccc([N+](=O)[O-])c1 + [CH2]C1CC1 | 86.6
C-N: O=[C]CC1CC1 + [NH]c1cccc([N+](=O)[O-])c1 | 86.1
C-N: O=C(CC1CC1)Nc1c[c]ccc1 + O=[N+][O-] | 73.8